**Calculated deprotonation enthalpies (isolated molecules, 298.15 K, machine-learned potential, ±1.9 kJ/mol)**

OB(O)c1ccnnc1

ion formed: atom, deprotonation enthalpy (kJ/mol)
- [O-]B(O)c1ccnnc1: O, 1420.1

OB(O)c1ccns1

- [O-]B(O)c1ccns1: O, 1432.9

OB(O)c1ccsc1

- [O-]B(O)c1ccsc1: O, 1463.4

OB(O)c1cn[nH]c1

- OB(O)c1cn[n-]c1: N, 1472.2
- [O-]B(O)c1cn[nH]c1: O, 1474.0

OB(O)c1cn[nH]n1

- OB(O)c1cn[n-]n1: N, 1441.8
- [O-]B(O)c1cn[nH]n1: O, 1457.1

OB(O)c1cnncn1

- [O-]B(O)c1cnncn1: O, 1412.4